**Calculated conformers (isolated molecules, atoms numbered as in the SMILES, hydrogens last, ±0.1 kcal/mol)**

O=C(N[C@H]1CCCO1)n1cnc([C@H](O)N2CC[C@@H]3CCC[C@@H]32)n1:

| conformer | shape | energy above the lowest (kcal/mol) |
| --- | --- | --- |
| 1 | O1-C2-N3-C4 9°; C2-N3-C4-C5 -59°; O1-C2-N9-C10 1°; N11-C12-C13-O14 -160°; C12-C13-O14-H34 -31°; hydrogen bond O14-H···N23 2.23 Å | 0.00 |
| 2 | O1-C2-N3-C4 -8°; C2-N3-C4-C5 79°; O1-C2-N9-C10 1°; N11-C12-C13-O14 56°; C12-C13-O14-H34 -169° | 0.49 |
| 3 | O1-C2-N3-C4 9°; C2-N3-C4-C5 -50°; O1-C2-N9-C10 0°; N11-C12-C13-O14 -160°; C12-C13-O14-H34 -36°; hydrogen bond O14-H···N23 2.26 Å | 1.12 |
| 4 | O1-C2-N3-C4 -8°; C2-N3-C4-C5 67°; O1-C2-N9-C10 -1°; N11-C12-C13-O14 -161°; C12-C13-O14-H34 -24°; hydrogen bond O14-H···N23 2.18 Å | 1.63 |
| 5 | O1-C2-N3-C4 -6°; C2-N3-C4-C5 77°; O1-C2-N9-C10 -2°; N11-C12-C13-O14 -140°; C12-C13-O14-H34 -66° | 1.73 |

O=C(N[C@H]1CCCO1)n1cnc([C@@H](O)N2CC[C@H]3CCC[C@H]32)n1:

| conformer | shape | energy above the lowest (kcal/mol) |
| --- | --- | --- |
| 1 | O1-C2-N3-C4 -8°; C2-N3-C4-C5 77°; O1-C2-N9-C10 -2°; N11-C12-C13-O14 -41°; C12-C13-O14-H34 49° | 0.00 |
| 2 | O1-C2-N3-C4 -8°; C2-N3-C4-C5 76°; O1-C2-N9-C10 -3°; N11-C12-C13-O14 160°; C12-C13-O14-H34 21°; hydrogen bond O14-H···N23 2.17 Å | 3.18 |
| 3 | O1-C2-N3-C4 -10°; C2-N3-C4-C5 151°; O1-C2-N9-C10 -1°; N11-C12-C13-O14 134°; C12-C13-O14-H34 65° | 3.94 |
| 4 | O1-C2-N3-C4 -10°; C2-N3-C4-C5 157°; O1-C2-N9-C10 2°; N11-C12-C13-O14 142°; C12-C13-O14-H34 64° | 3.95 |
| 5 | O1-C2-N3-C4 12°; C2-N3-C4-C5 -51°; O1-C2-N9-C10 0°; N11-C12-C13-O14 -62°; C12-C13-O14-H34 -169° | 3.96 |

O=C(N[C@H]1CCCO1)n1cnc([C@@H](O)N2CC[C@@H]3CCC[C@H]32)n1:

| conformer | shape | energy above the lowest (kcal/mol) |
| --- | --- | --- |
| 1 | O1-C2-N3-C4 -10°; C2-N3-C4-C5 151°; O1-C2-N9-C10 0°; N11-C12-C13-O14 -18°; C12-C13-O14-H34 19°; hydrogen bond O14-H···N11 2.10 Å | 0.00 |
| 2 | O1-C2-N3-C4 5°; C2-N3-C4-C5 -36°; O1-C2-N9-C10 1°; N11-C12-C13-O14 17°; C12-C13-O14-H34 -16°; hydrogen bond O14-H···N11 2.08 Å | 0.59 |
| 3 | O1-C2-N3-C4 9°; C2-N3-C4-C5 -59°; O1-C2-N9-C10 1°; N11-C12-C13-O14 -31°; C12-C13-O14-H34 30°; hydrogen bond O14-H···N11 2.19 Å | 1.87 |
| 4 | O1-C2-N3-C4 13°; C2-N3-C4-C5 -51°; O1-C2-N9-C10 0°; N11-C12-C13-O14 161°; C12-C13-O14-H34 23°; hydrogen bond O14-H···N23 2.18 Å | 1.88 |
| 5 | O1-C2-N3-C4 9°; C2-N3-C4-C5 -59°; O1-C2-N9-C10 4°; N11-C12-C13-O14 153°; C12-C13-O14-H34 -172° | 3.49 |

O=C(N[C@H]1CCCOC1)[C@]12CCSC[C@]1(Cl)CCCO2:

| conformer | shape | energy above the lowest (kcal/mol) |
| --- | --- | --- |
| 1 | O1-C2-N3-C4 1°; C2-N3-C4-C5 129°; O1-C2-C10-C11 89° | 0.00 |
| 2 | O1-C2-N3-C4 179°; C2-N3-C4-C5 120°; O1-C2-C10-C11 110°; N3 on C4 equatorial; C2 on C10 axial; O20 on C10 equatorial; Cl16 on C15 axial; C17 on C15 equatorial; C2 on C10 axial; C11 on C10 equatorial; C14 on C15 equatorial; Cl16 on C15 axial | 2.14 |
| 3 | O1-C2-N3-C4 3°; C2-N3-C4-C5 -57°; O1-C2-C10-C11 103° | 2.86 |
| 4 | O1-C2-N3-C4 5°; C2-N3-C4-C5 92°; O1-C2-C10-C11 91° | 4.86 |
| 5 | O1-C2-N3-C4 15°; C2-N3-C4-C5 -44°; O1-C2-C10-C11 104° | 5.70 |